## Bond dissociation enthalpies, computed (isolated molecules, 298.15 K, ±0.5 kcal/mol)

### C#CC1CCN(NC(C)=O)C1

bond: radicals formed | bond dissociation enthalpy (kcal/mol)
C-H: [C]#CC1CCN(NC(C)=O)C1 + hydrogen atom, [H] | 133.1
C-C: [C]#C + CC(=O)NN1C[CH]CC1 | 122.5
C-H: C#CC1[CH]CN(NC(C)=O)C1 + hydrogen atom, [H] | 99.3
C-H: C#CC1CCN(NC([CH2])=O)C1 + hydrogen atom, [H] | 98.6
C-H: C#CC1C[CH]N(NC(C)=O)C1 + hydrogen atom, [H] | 93.9
C-H: C#CC1[CH]N(NC(C)=O)CC1 + hydrogen atom, [H] | 93.6
C-C: C#CC1CCN(N[C]=O)C1 + methyl radical, [CH3] | 88.2
C-H: C#C[C]1CCN(NC(C)=O)C1 + hydrogen atom, [H] | 86.6
N-H: C#CC1CCN([N]C(C)=O)C1 + hydrogen atom, [H] | 81.2
C-N: C#CC1CCN([NH])C1 + acetyl radical, C[C]=O | 75.7
N-N: C#CC1CC[N]C1 + CC([NH])=O | 68.9

### C#CC1CCN(O)C1

C-H: [C]#CC1CCN(O)C1 + hydrogen atom, [H] | 133.0
C-C: [C]#C + ON1C[CH]CC1 | 123.0
C-H: C#CC1[CH]CN(O)C1 + hydrogen atom, [H] | 98.9
C-H: C#CC1[CH]N(O)CC1 + hydrogen atom, [H] | 94.6
C-H: C#CC1C[CH]N(O)C1 + hydrogen atom, [H] | 93.9
C-H: C#C[C]1CCN(O)C1 + hydrogen atom, [H] | 86.3
O-H: C#CC1CCN([O])C1 + hydrogen atom, [H] | 73.9
N-O: C#CC1CC[N]C1 + hydroxyl radical, [OH] | 59.9

### C#CC1CCN(S)C1

C-H: [C]#CC1CCN(S)C1 + hydrogen atom, [H] | 133.4
C-C: [C]#C + SN1C[CH]CC1 | 122.3
C-H: C#CC1[CH]CN(S)C1 + hydrogen atom, [H] | 98.7
C-H: C#CC1[CH]N(S)CC1 + hydrogen atom, [H] | 92.7
C-H: C#CC1C[CH]N(S)C1 + hydrogen atom, [H] | 91.9
C-H: C#C[C]1CCN(S)C1 + hydrogen atom, [H] | 85.9
S-H: C#CC1CCN([S])C1 + hydrogen atom, [H] | 68.9
N-S: C#CC1CC[N]C1 + sulfanyl radical, [SH] | 59.4

### C#CC1CCN([N+](=O)[O-])C1

C-H: [C]#CC1CCN([N+](=O)[O-])C1 + hydrogen atom, [H] | 133.8
C-C: [C]#C + O=[N+]([O-])N1C[CH]CC1 | 122.3
C-H: C#CC1[CH]CN([N+](=O)[O-])C1 + hydrogen atom, [H] | 101.4
C-H: C#CC1[CH]N([N+](=O)[O-])CC1 + hydrogen atom, [H] | 93.3
C-H: C#CC1C[CH]N([N+](=O)[O-])C1 + hydrogen atom, [H] | 92.4
C-H: C#C[C]1CCN([N+](=O)[O-])C1 + hydrogen atom, [H] | 86.8
N-N: C#CC1CC[N]C1 + O=[N+][O-] | 45.9

### C#CC1CCNC1

C-H: [C]#CC1CCNC1 + hydrogen atom, [H] | 132.9
C-C: [C]#C + [CH]1CCNC1 | 122.7
C-H: C#CC1[CH]CNC1 + hydrogen atom, [H] | 98.5
N-H: C#CC1CC[N]C1 + hydrogen atom, [H] | 91.9
C-H: C#CC1[CH]NCC1 + hydrogen atom, [H] | 91.7
C-H: C#CC1C[CH]NC1 + hydrogen atom, [H] | 90.9
C-H: C#C[C]1CCNC1 + hydrogen atom, [H] | 85.8

### C#CN1CCC(Br)C1

C-H: [C]#CN1CCC(Br)C1 + hydrogen atom, [H] | 112.7
C-N: [C]#C + BrC1CC[N]C1 | 111.3
C-H: C#CN1CC[C](Br)C1 + hydrogen atom, [H] | 97.0
C-H: C#CN1C[CH]C(Br)C1 + hydrogen atom, [H] | 95.7
C-H: C#CN1[CH]CC(Br)C1 + hydrogen atom, [H] | 92.3
C-H: C#CN1[CH]C(Br)CC1 + hydrogen atom, [H] | 85.1
C-Br: C#CN1C[CH]CC1 + bromine atom, [Br] | 68.5